## Conformers, computed (isolated molecules, atoms numbered as in the SMILES, hydrogens last, machine-learned potential, ±0.1 kcal/mol)

### C#CC=C=Cc1ccc(N)cc1

{"conformer": "1", "shape": "C4-C5-C6-C7 178°; C8-C9-N10-H18 156°", "energy_above_the_lowest_kcal_per_mol": 0.00}
{"conformer": "2", "shape": "C4-C5-C6-C7 180°; C8-C9-N10-H18 -156°", "energy_above_the_lowest_kcal_per_mol": 0.03}

### C#CCC=C=CC

{"conformer": "1", "shape": "C2-C3-C4-C5 -124°", "energy_above_the_lowest_kcal_per_mol": 0.00}
{"conformer": "2", "shape": "C2-C3-C4-C5 122°", "energy_above_the_lowest_kcal_per_mol": 0.01}
{"conformer": "3", "shape": "C2-C3-C4-C5 -122°", "energy_above_the_lowest_kcal_per_mol": 0.06}

### C#CCC=C=CC(N)=O

{"conformer": "1", "shape": "C2-C3-C4-C5 116°; C5-C6-C7-N8 0°; C6-C7-N8-H15 177°", "energy_above_the_lowest_kcal_per_mol": 0.00}
{"conformer": "2", "shape": "C2-C3-C4-C5 -121°; C5-C6-C7-N8 0°; C6-C7-N8-H15 -174°", "energy_above_the_lowest_kcal_per_mol": 0.61}
{"conformer": "3", "shape": "C2-C3-C4-C5 122°; C5-C6-C7-N8 178°; C6-C7-N8-H15 -12°", "energy_above_the_lowest_kcal_per_mol": 2.20}
{"conformer": "4", "shape": "C2-C3-C4-C5 127°; C5-C6-C7-N8 180°; C6-C7-N8-H15 -7°", "energy_above_the_lowest_kcal_per_mol": 2.81}

### C#CCC=C=CC=C

{"conformer": "1", "shape": "C2-C3-C4-C5 -124°; C5-C6-C7-C8 180°", "energy_above_the_lowest_kcal_per_mol": 0.00}
{"conformer": "2", "shape": "C2-C3-C4-C5 123°; C5-C6-C7-C8 180°", "energy_above_the_lowest_kcal_per_mol": 0.05}
{"conformer": "3", "shape": "C2-C3-C4-C5 123°; C5-C6-C7-C8 15°", "energy_above_the_lowest_kcal_per_mol": 2.24}
{"conformer": "4", "shape": "C2-C3-C4-C5 -120°; C5-C6-C7-C8 9°", "energy_above_the_lowest_kcal_per_mol": 2.41}